Calculated effects of one substituent (gas phase, 298.15 K, machine-learned potential, ±2 kJ/mol):

Bond dissociation enthalpy:

substituent	molecule	product	bond dissociation enthalpy (kJ/mol)
vinyl	C=CCOC(=O)COS(C)(=O)=O	C=C[CH]OC(=O)COS(C)(=O)=O + [H]	353
ethynyl	C#CCOC(=O)COS(C)(=O)=O	C#C[CH]OC(=O)COS(C)(=O)=O + [H]	369
acetyl	CC(=O)COC(=O)COS(C)(=O)=O	CC(=O)[CH]OC(=O)COS(C)(=O)=O + [H]	382
cyclopropyl	CS(=O)(=O)OCC(=O)OCC1CC1	CS(=O)(=O)OCC(=O)O[CH]C1CC1 + [H]	406
methoxy	COCOC(=O)COS(C)(=O)=O	CO[CH]OC(=O)COS(C)(=O)=O + [H]	412
benzyl	CS(=O)(=O)OCC(=O)OCCc1ccccc1	CS(=O)(=O)OCC(=O)O[CH]Cc1ccccc1 + [H]	419
hydroxymethyl	CS(=O)(=O)OCC(=O)OCCO	CS(=O)(=O)OCC(=O)O[CH]CO + [H]	419
H	COC(=O)COS(C)(=O)=O	[CH2]OC(=O)COS(C)(=O)=O + [H]	419

substituent	molecule	product	bond dissociation enthalpy (kJ/mol)
amino	CCCCCN	CC[CH]CCN + [H]	412
hydroxy	CCCCCO	CC[CH]CCO + [H]	412
dimethylamino	CCCCCN(C)C	CC[CH]CCN(C)C + [H]	413
vinyl	C=CCCCCC	C=CCC[CH]CC + [H]	414
methyl	CCCCCC	CC[CH]CCC + [H]	414
H	CCCCC	CC[CH]CC + [H]	414
cyclopropyl	CCCCCC1CC1	CC[CH]CCC1CC1 + [H]	414
isopropyl	CCCCCC(C)C	CC[CH]CCC(C)C + [H]	414
ethyl	CCCCCCC	CC[CH]CCCC + [H]	414
phenyl	CCCCCc1ccccc1	CC[CH]CCc1ccccc1 + [H]	414
methylthio	CCCCCSC	CC[CH]CCSC + [H]	414
methoxycarbonyl	CCCCCC(=O)OC	CC[CH]CCC(=O)OC + [H]	414
tert-butyl	CCCCCC(C)(C)C	CC[CH]CCC(C)(C)C + [H]	414
benzyl	CCCCCCc1ccccc1	CC[CH]CCCc1ccccc1 + [H]	414
aminomethyl	CCCCCCN	CC[CH]CCCN + [H]	414
acetyl	CCCCCC(C)=O	CC[CH]CCC(C)=O + [H]	414
methoxy	CCCCCOC	CC[CH]CCOC + [H]	415
ethynyl	C#CCCCCC	C#CCC[CH]CC + [H]	415
carboxy	CCCCCC(=O)O	CC[CH]CCC(=O)O + [H]	415
mercapto	CCCCCS	CC[CH]CCS + [H]	415
acetamido	CCCCCNC(C)=O	CC[CH]CCNC(C)=O + [H]	415
hydroxymethyl	CCCCCCO	CC[CH]CCCO + [H]	415
fluoro	CCCCCF	CC[CH]CCF + [H]	415
trifluoromethyl	CCCCCC(F)(F)F	CC[CH]CCC(F)(F)F + [H]	415
formyl	CCCCCC=O	CC[CH]CCC=O + [H]	415
acetoxy	CCCCCOC(C)=O	CC[CH]CCOC(C)=O + [H]	415
carbamoyl	CCCCCC(N)=O	CC[CH]CCC(N)=O + [H]	415
methylsulfonyl	CCCCCS(C)(=O)=O	CC[CH]CCS(C)(=O)=O + [H]	415
chloro	CCCCCCl	CC[CH]CCCl + [H]	415
bromo	CCCCCBr	CC[CH]CCBr + [H]	415
nitro	CCCCC[N+](=O)[O-]	CC[CH]CC[N+](=O)[O-] + [H]	416
cyano	CCCCCC#N	CC[CH]CCC#N + [H]	416

Proton affinity:

substituent	molecule	product	proton affinity (kJ/mol)
nitro	C=CCOC(=O)C(N)[N+](=O)[O-]	C=CCOC(=[OH+])C(N)[N+](=O)[O-]	815
cyano	C=CCOC(=O)C(N)C#N	C=CCOC(=[OH+])C(N)C#N	831
fluoro	C=CCOC(=O)C(N)F	C=CCOC(=[OH+])C(N)F	833
chloro	C=CCOC(=O)C(N)Cl	C=CCOC(=[OH+])C(N)Cl	837
bromo	C=CCOC(=O)C(N)Br	C=CCOC(=[OH+])C(N)Br	838
trifluoromethyl	C=CCOC(=O)C(N)C(F)(F)F	C=CCOC(=[OH+])C(N)C(F)(F)F	845
methylsulfonyl	C=CCOC(=O)C(N)S(C)(=O)=O	C=CCOC(=[OH+])C(N)S(C)(=O)=O	845
hydroxy	C=CCOC(=O)C(N)O	C=CCOC(=[OH+])C(N)O	857
mercapto	C=CCOC(=O)C(N)S	C=CCOC(=[OH+])C(N)S	858
carboxy	C=CCOC(=O)C(N)C(=O)O	C=CCOC(=[OH+])C(N)C(=O)O	866
formyl	C=CCOC(=O)C(N)C=O	C=CCOC(=[OH+])C(N)C=O	866
methoxy	C=CCOC(=O)C(N)OC	C=CCOC(=[OH+])C(N)OC	872
methylthio	C=CCOC(=O)C(N)SC	C=CCOC(=[OH+])C(N)SC	874
ethynyl	C#CC(N)C(=O)OCC=C	C#CC(N)C(=[OH+])OCC=C	877
acetoxy	C=CCOC(=O)C(N)OC(C)=O	C=CCOC(=[OH+])C(N)OC(C)=O	877
amino	C=CCOC(=O)C(N)N	C=CCOC(=[OH+])C(N)N	882
H	C=CCOC(=O)CN	C=CCOC(=[OH+])CN	882
vinyl	C=CCOC(=O)C(N)C=C	C=CCOC(=[OH+])C(N)C=C	886
methyl	C=CCOC(=O)C(C)N	C=CCOC(=[OH+])C(C)N	891
hydroxymethyl	C=CCOC(=O)C(N)CO	C=CCOC(=[OH+])C(N)CO	892
ethyl	C=CCOC(=O)C(N)CC	C=CCOC(=[OH+])C(N)CC	896
cyclopropyl	C=CCOC(=O)C(N)C1CC1	C=CCOC(=[OH+])C(N)C1CC1	897
phenyl	C=CCOC(=O)C(N)c1ccccc1	C=CCOC(=[OH+])C(N)c1ccccc1	898
isopropyl	C=CCOC(=O)C(N)C(C)C	C=CCOC(=[OH+])C(N)C(C)C	900
benzyl	C=CCOC(=O)C(N)Cc1ccccc1	C=CCOC(=[OH+])C(N)Cc1ccccc1	900